Computed conformers (isolated molecules, atoms numbered as in the SMILES, hydrogens last, ±0.4 kJ/mol)

C[Si](C)(C)N1C[C@@H]([N+](=O)[O-])CC[C@@H]1C(F)F:

conformer  shape                                                                                                                    energy above the lowest (kJ/mol)
1          C1-Si2-N5-C6 -61°; C6-C7-N8-O9 -55°; C12-C13-C14-F15 -62°; Si2 on N5 equatorial; N8 on C7 axial; C14 on C13 axial        0.0
2          C1-Si2-N5-C6 -62°; C6-C7-N8-O9 127°; C12-C13-C14-F15 175°; Si2 on N5 equatorial; N8 on C7 axial; C14 on C13 axial        0.3
3          C1-Si2-N5-C6 139°; C6-C7-N8-O9 133°; C12-C13-C14-F15 -62°; Si2 on N5 equatorial; N8 on C7 axial; C14 on C13 axial        0.7
4          C1-Si2-N5-C6 -144°; C6-C7-N8-O9 63°; C12-C13-C14-F15 -52°; Si2 on N5 axial; N8 on C7 equatorial; C14 on C13 equatorial   12.1
5          C1-Si2-N5-C6 -138°; C6-C7-N8-O9 -110°; C12-C13-C14-F15 53°; Si2 on N5 axial; N8 on C7 equatorial; C14 on C13 equatorial  17.2

C[Si](C)(C)N1C[C@@H]([N+](=O)[O-])CC[C@H]1C(F)F:

conformer  shape                                                                                                                   energy above the lowest (kJ/mol)
1          C1-Si2-N5-C6 -178°; C6-C7-N8-O9 62°; C12-C13-C14-F15 -57°; Si2 on N5 equatorial; N8 on C7 equatorial; C14 on C13 axial  0.0
2          C1-Si2-N5-C6 -59°; C6-C7-N8-O9 29°; C12-C13-C14-F15 -177°; Si2 on N5 equatorial; N8 on C7 equatorial; C14 on C13 axial  4.7
3          C1-Si2-N5-C6 178°; C6-C7-N8-O9 28°; C12-C13-C14-F15 57°; Si2 on N5 equatorial; N8 on C7 equatorial; C14 on C13 axial    5.0
4          C1-Si2-N5-C6 -74°; C6-C7-N8-O9 90°; C12-C13-C14-F15 -174°                                                               7.8

C[Si](C)(C)N1C[C@@]2(C#C[N+](=O)[O-])CCCC[C@@H]2[C@@H]1C(F)(F)F:

conformer  shape                                                                                                 energy above the lowest (kJ/mol)
1          C1-Si2-N5-C6 -15°; C17-C18-C19-F20 -175°; C6 on C7 equatorial; C8 on C7 axial; C18 on C17 equatorial  0.0
2          C1-Si2-N5-C6 44°; C17-C18-C19-F20 -175°; C6 on C7 equatorial; C8 on C7 axial; C18 on C17 equatorial   4.3
3          C1-Si2-N5-C6 -133°; C17-C18-C19-F20 -175°                                                             23.1
4          C1-Si2-N5-C6 -74°; C17-C18-C19-F20 -174°                                                              27.7